Computed reaction enthalpies from bond strengths (isolated molecules, 298.15 K, bond dissociation enthalpies in kJ/mol, ±2 kJ/mol)

N=C(CCl)CCN + O -> NCO + CC(=N)CCl; broken C-C in N=C(CCl)CCN 312, O-H in O 496; formed C-O in NCO 387, C-H in CC(=N)CCl 392; ΔH 808 - 779 = 29 kJ/mol

C1=C(c2ccncc2)C1 + ClCl -> ClC1C=C1c1ccncc1 + Cl; broken C-H in C1=C(c2ccncc2)C1 413, Cl-Cl in ClCl 242; formed C-Cl in ClC1C=C1c1ccncc1 363, H-Cl in Cl 431; ΔH 655 - 794 = -139 kJ/mol